Conformers (computed, isolated molecules, atoms numbered as in the SMILES, hydrogens last, from a machine-learned potential, ±0.4 kJ/mol):

CC(C)(C)[C@H]1C[C@@H](CO)CC[C@H]1O:

{"conformer": "1", "shape": "C1-C2-C5-C6 74°; C6-C7-C8-O9 -63°; C7-C8-O9-H29 68°; C11-C12-O13-H35 -55°; C2 on C5 equatorial; C8 on C7 equatorial; O13 on C12 axial", "energy_above_the_lowest_kj_per_mol": 0.0}
{"conformer": "2", "shape": "C1-C2-C5-C6 -46°; C6-C7-C8-O9 -62°; C7-C8-O9-H29 179°; C11-C12-O13-H35 -55°; C2 on C5 equatorial; C8 on C7 equatorial; O13 on C12 axial", "energy_above_the_lowest_kj_per_mol": 0.1}
{"conformer": "3", "shape": "C1-C2-C5-C6 73°; C6-C7-C8-O9 -176°; C7-C8-O9-H29 179°; C11-C12-O13-H35 54°; C2 on C5 equatorial; C8 on C7 equatorial; O13 on C12 axial", "energy_above_the_lowest_kj_per_mol": 2.7}
{"conformer": "4", "shape": "C1-C2-C5-C6 -167°; C6-C7-C8-O9 -175°; C7-C8-O9-H29 -68°; C11-C12-O13-H35 -170°; C2 on C5 equatorial; C8 on C7 equatorial; O13 on C12 axial", "energy_above_the_lowest_kj_per_mol": 3.6}
{"conformer": "5", "shape": "C1-C2-C5-C6 -168°; C6-C7-C8-O9 63°; C7-C8-O9-H29 -75°; C11-C12-O13-H35 50°; C2 on C5 equatorial; C8 on C7 equatorial; O13 on C12 axial", "energy_above_the_lowest_kj_per_mol": 3.7}

CC(C)C[P@H]C#N:

{"conformer": "1", "shape": "C1-C2-C4-P5 -175°; C2-C4-P5-C6 42°", "energy_above_the_lowest_kj_per_mol": 0.0}
{"conformer": "2", "shape": "C1-C2-C4-P5 173°; C2-C4-P5-C6 -71°", "energy_above_the_lowest_kj_per_mol": 1.5}
{"conformer": "3", "shape": "C1-C2-C4-P5 175°; C2-C4-P5-C6 -179°", "energy_above_the_lowest_kj_per_mol": 2.5}
{"conformer": "4", "shape": "C1-C2-C4-P5 63°; C2-C4-P5-C6 -92°", "energy_above_the_lowest_kj_per_mol": 2.6}
{"conformer": "5", "shape": "C1-C2-C4-P5 -65°; C2-C4-P5-C6 -92°", "energy_above_the_lowest_kj_per_mol": 4.6}

CC(=O)NCC(=O)CC(C)(C)C:

{"conformer": "1", "shape": "C1-C2-N4-C5 176°; C2-N4-C5-C6 -168°; N4-C5-C6-O7 -4°; C5-C6-C8-C9 -106°; C6-C8-C9-C10 173°", "energy_above_the_lowest_kj_per_mol": 0.0}
{"conformer": "2", "shape": "C1-C2-N4-C5 -175°; C2-N4-C5-C6 165°; N4-C5-C6-O7 5°; C5-C6-C8-C9 105°; C6-C8-C9-C10 -54°", "energy_above_the_lowest_kj_per_mol": 0.2}
{"conformer": "3", "shape": "C1-C2-N4-C5 180°; C2-N4-C5-C6 -179°; N4-C5-C6-O7 0°; C5-C6-C8-C9 -180°; C6-C8-C9-C10 -62°", "energy_above_the_lowest_kj_per_mol": 2.0}
{"conformer": "4", "shape": "C1-C2-N4-C5 168°; C2-N4-C5-C6 -73°; N4-C5-C6-O7 -23°; C5-C6-C8-C9 168°; C6-C8-C9-C10 64°", "energy_above_the_lowest_kj_per_mol": 7.0}

CS(=O)(=O)[C@H]1C[C@H](C(F)(F)F)CN1:

{"conformer": "1", "shape": "C1-S2-C5-C6 -176°; C6-C7-C8-F9 61°", "energy_above_the_lowest_kj_per_mol": 0.0}
{"conformer": "2", "shape": "C1-S2-C5-C6 79°; C6-C7-C8-F9 -61°", "energy_above_the_lowest_kj_per_mol": 3.7}
{"conformer": "3", "shape": "C1-S2-C5-C6 -170°; C6-C7-C8-F9 -57°", "energy_above_the_lowest_kj_per_mol": 5.9}
{"conformer": "4", "shape": "C1-S2-C5-C6 176°; C6-C7-C8-F9 66°", "energy_above_the_lowest_kj_per_mol": 8.0}

CS(=O)(=O)[C@H]1C[C@@H](C(F)(F)F)CN1:

{"conformer": "1", "shape": "C1-S2-C5-C6 -177°; C6-C7-C8-F9 59°", "energy_above_the_lowest_kj_per_mol": 0.0}
{"conformer": "2", "shape": "C1-S2-C5-C6 73°; C6-C7-C8-F9 59°", "energy_above_the_lowest_kj_per_mol": 0.6}
{"conformer": "3", "shape": "C1-S2-C5-C6 -60°; C6-C7-C8-F9 -61°", "energy_above_the_lowest_kj_per_mol": 1.5}
{"conformer": "4", "shape": "C1-S2-C5-C6 -57°; C6-C7-C8-F9 57°", "energy_above_the_lowest_kj_per_mol": 2.7}
{"conformer": "5", "shape": "C1-S2-C5-C6 173°; C6-C7-C8-F9 178°", "energy_above_the_lowest_kj_per_mol": 4.2}

O=N[C@H](CCc1ccccc1)[N+](=O)[O-]:

{"conformer": "1", "shape": "O1-N2-C3-C4 -68°; N2-C3-C4-C5 -180°; C3-C4-C5-C6 -64°; C4-C5-C6-C7 -79°; N2-C3-N12-O13 68°", "energy_above_the_lowest_kj_per_mol": 0.0}
{"conformer": "2", "shape": "O1-N2-C3-C4 -68°; N2-C3-C4-C5 179°; C3-C4-C5-C6 -61°; C4-C5-C6-C7 -72°; N2-C3-N12-O13 -112°", "energy_above_the_lowest_kj_per_mol": 0.0}
{"conformer": "3", "shape": "O1-N2-C3-C4 -77°; N2-C3-C4-C5 -178°; C3-C4-C5-C6 179°; C4-C5-C6-C7 90°; N2-C3-N12-O13 -112°", "energy_above_the_lowest_kj_per_mol": 4.3}
{"conformer": "4", "shape": "O1-N2-C3-C4 -92°; N2-C3-C4-C5 78°; C3-C4-C5-C6 64°; C4-C5-C6-C7 -105°; N2-C3-N12-O13 -65°", "energy_above_the_lowest_kj_per_mol": 4.9}
{"conformer": "5", "shape": "O1-N2-C3-C4 -66°; N2-C3-C4-C5 163°; C3-C4-C5-C6 59°; C4-C5-C6-C7 72°; N2-C3-N12-O13 76°", "energy_above_the_lowest_kj_per_mol": 8.3}